## Calculated bond lengths and angles of CO[C@@H](/C=N/OP(C)C)[P@@](CF)c1nc(OC[N+](=O)[O-])ns1 (gas phase, atoms numbered as in the SMILES, hydrogens last)

bond: length (Å)
C1-O2: 1.422
O2-C3: 1.416
C3-C4: 1.497
C4=N5: 1.272
N5-O6: 1.402
O6-P7: 1.673
P7-C8: 1.824
P7-C9: 1.827
C3-P10: 1.878
P10-C11: 1.848
C11-F12: 1.386
P10-C13: 1.824
C13:N14: 1.316
N14:C15: 1.357
C15-O16: 1.350
O16-C17: 1.384
C17-N18: 1.516
N18=O19: 1.213
N18-O20: 1.219
C15:N21: 1.308
N21:S22: 1.643
S22:C13: 1.710

angle: value (degrees)
C1-O2-C3: 114.5
O2-C3-C4: 112.8
O2-C3-P10: 109.3
C4-C3-P10: 112.2
C3-C4-N5: 118.5
C4-N5-O6: 111.2
N5-O6-P7: 115.4
O6-P7-C8: 102.0
O6-P7-C9: 101.7
C8-P7-C9: 98.9
C3-P10-C11: 96.4
C3-P10-C13: 98.0
C11-P10-C13: 97.9
P10-C11-F12: 114.1